Conformers, calculated (gas phase, atoms numbered as in the SMILES, hydrogens last, ±0.4 kJ/mol)

CC(=O)COC(=O)[C@@H](C)N:

| conformer | shape | relative energy (kJ/mol) |
| --- | --- | --- |
| 1 | C1-C2-C4-O5 -173°; C2-C4-O5-C6 71°; C4-O5-C6-O7 8°; O5-C6-C8-C9 77°; C6-C8-N10-H20 59° | 0.0 |
| 2 | C1-C2-C4-O5 174°; C2-C4-O5-C6 -72°; C4-O5-C6-O7 -7°; O5-C6-C8-C9 72°; C6-C8-N10-H20 -56° | 1.2 |
| 3 | C1-C2-C4-O5 170°; C2-C4-O5-C6 -70°; C4-O5-C6-O7 -9°; O5-C6-C8-C9 151°; C6-C8-N10-H20 53° | 1.9 |
| 4 | C1-C2-C4-O5 1°; C2-C4-O5-C6 80°; C4-O5-C6-O7 -2°; O5-C6-C8-C9 73°; C6-C8-N10-H20 -56° | 3.4 |
| 5 | C1-C2-C4-O5 -169°; C2-C4-O5-C6 69°; C4-O5-C6-O7 8°; O5-C6-C8-C9 -67°; C6-C8-N10-H20 -62° | 4.2 |

CC(=O)COC(=O)[C@@H](N)C#N:

| conformer | shape | relative energy (kJ/mol) |
| --- | --- | --- |
| 1 | C1-C2-C4-O5 -178°; C2-C4-O5-C6 72°; C4-O5-C6-O7 7°; O5-C6-C8-N9 174°; C6-C8-N9-H18 -60° | 0.0 |
| 2 | C1-C2-C4-O5 -175°; C2-C4-O5-C6 73°; C4-O5-C6-O7 4°; O5-C6-C8-N9 162°; C6-C8-N9-H18 43° | 1.6 |
| 3 | C1-C2-C4-O5 174°; C2-C4-O5-C6 -71°; C4-O5-C6-O7 -9°; O5-C6-C8-N9 -78°; C6-C8-N9-H18 -61° | 2.7 |
| 4 | C1-C2-C4-O5 -173°; C2-C4-O5-C6 70°; C4-O5-C6-O7 11°; O5-C6-C8-N9 96°; C6-C8-N9-H18 -55° | 3.8 |
| 5 | C1-C2-C4-O5 7°; C2-C4-O5-C6 79°; C4-O5-C6-O7 -4°; O5-C6-C8-N9 154°; C6-C8-N9-H18 48° | 4.6 |

CC(=O)COC(=O)[C@@H](N)C(N)=O:

| conformer | shape | relative energy (kJ/mol) |
| --- | --- | --- |
| 1 | C1-C2-C4-O5 171°; C2-C4-O5-C6 -76°; C4-O5-C6-O7 -4°; O5-C6-C8-N9 144°; C6-C8-N9-H19 159°; hydrogen bond N11-H···O3 2.02 Å | 0.0 |
| 2 | C1-C2-C4-O5 -172°; C2-C4-O5-C6 73°; C4-O5-C6-O7 2°; O5-C6-C8-N9 144°; C6-C8-N9-H19 -78° | 6.2 |
| 3 | C1-C2-C4-O5 -172°; C2-C4-O5-C6 71°; C4-O5-C6-O7 3°; O5-C6-C8-N9 -53°; C6-C8-N9-H19 176°; hydrogen bond N11-H···O3 2.00 Å | 7.7 |
| 4 | C1-C2-C4-O5 -173°; C2-C4-O5-C6 71°; C4-O5-C6-O7 5°; O5-C6-C8-N9 -70°; C6-C8-N9-H19 148°; hydrogen bond N9-H···O12 2.12 Å; hydrogen bond N11-H···O3 2.05 Å | 9.9 |
| 5 | C1-C2-C4-O5 18°; C2-C4-O5-C6 76°; C4-O5-C6-O7 -2°; O5-C6-C8-N9 -55°; C6-C8-N9-H19 44° | 10.7 |

CC(=O)COC(=O)[C@@H](N)C=O:

| conformer | shape | relative energy (kJ/mol) |
| --- | --- | --- |
| 1 | C1-C2-C4-O5 -176°; C2-C4-O5-C6 72°; C4-O5-C6-O7 8°; O5-C6-C8-N9 -180°; C6-C8-N9-H18 107°; hydrogen bond N9-H···O11 2.21 Å | 0.0 |
| 2 | C1-C2-C4-O5 -178°; C2-C4-O5-C6 70°; C4-O5-C6-O7 10°; O5-C6-C8-N9 -27°; C6-C8-N9-H18 47° | 3.7 |
| 3 | C1-C2-C4-O5 171°; C2-C4-O5-C6 -72°; C4-O5-C6-O7 -6°; O5-C6-C8-N9 -49°; C6-C8-N9-H18 -70° | 6.6 |
| 4 | C1-C2-C4-O5 174°; C2-C4-O5-C6 -72°; C4-O5-C6-O7 -7°; O5-C6-C8-N9 24°; C6-C8-N9-H18 -77° | 7.8 |
| 5 | C1-C2-C4-O5 -175°; C2-C4-O5-C6 -174°; C4-O5-C6-O7 0°; O5-C6-C8-N9 174°; C6-C8-N9-H18 120°; hydrogen bond N9-H···O11 2.20 Å; hydrogen bond N9-H···O7 2.25 Å | 7.9 |